Calculated bond strengths (isolated molecules, 298.15 K, ±1.9 kJ/mol):

O=CCCCCC=O:

bond: radicals formed | bond dissociation enthalpy (kJ/mol)
C-H: O=CC[CH]CCC=O + [H] | 410
C-H: O=C[CH]CCCC=O + [H] | 377
C-H: O=[C]CCCCC=O + [H] | 374
C-C: [CH2]CC=O + [CH2]CC=O | 372
C-C: [CH]=O + [CH2]CCCC=O | 351
C-C: [CH2]C=O + [CH2]CCC=O | 346

O=[N+]([O-])CN=CCF:

C-F: [CH2]C=NC[N+](=O)[O-] + [F] | 414
C-H: O=[N+]([O-])CN=[C]CF + [H] | 413
C-C: [CH]=NC[N+](=O)[O-] + [CH2]F | 382
C-H: O=[N+]([O-])CN=C[CH]F + [H] | 365
C-H: O=[N+]([O-])[CH]N=CCF + [H] | 363
C-N: [CH2][N+](=O)[O-] + [N]=CCF | 309
C-N: O=[N+][O-] + [CH2]N=CCF | 194